# Reaction enthalpies from bond strengths (calculated, gas phase, 298.15 K, bond dissociation enthalpies in kJ/mol, from a machine-learned potential, ±2 kJ/mol)

NC(=O)c1ncc(C=O)cn1 + hydrogen peroxide, OO -> formic acid, O=CO + NC(=O)c1ncc(O)cn1: ΔH -306 kJ/mol
  broken: C-C in NC(=O)c1ncc(C=O)cn1 411, O-O in hydrogen peroxide, OO 210
  formed: C-O in formic acid, O=CO 457, C-O in NC(=O)c1ncc(O)cn1 470

COP(=O)(CC(=O)NC[N+](=O)[O-])OC + methane, C -> nitromethane, C[N+](=O)[O-] + CNC(=O)CP(=O)(OC)OC: ΔH 31 kJ/mol
  broken: N-C in COP(=O)(CC(=O)NC[N+](=O)[O-])OC 236, C-H in methane, C 438
  formed: N-C in nitromethane, C[N+](=O)[O-] 253, C-H in CNC(=O)CP(=O)(OC)OC 390

COC(=O)n1cnnn1 + bromine, BrBr -> COC(=O)n1nnnc1Br + hydrogen bromide, Br: ΔH -11 kJ/mol
  broken: C-H in COC(=O)n1cnnn1 511, Br-Br in bromine, BrBr 192
  formed: C-Br in COC(=O)n1nnnc1Br 349, H-Br in hydrogen bromide, Br 365